## Conformers, computed (gas phase, atoms numbered as in the SMILES, hydrogens last, machine-learned potential, ±0.4 kJ/mol)

### CCCOC(=O)CC1CC1

| conformer | shape | energy above the lowest (kJ/mol) |
| --- | --- | --- |
| 1 | C1-C2-C3-O4 -64°; C2-C3-O4-C5 -178°; C3-O4-C5-O6 -1°; O4-C5-C7-C8 173°; C5-C7-C8-C9 -87° | 0.00 |
| 2 | C1-C2-C3-O4 63°; C2-C3-O4-C5 -176°; C3-O4-C5-O6 -1°; O4-C5-C7-C8 174°; C5-C7-C8-C9 -158° | 0.01 |
| 3 | C1-C2-C3-O4 177°; C2-C3-O4-C5 81°; C3-O4-C5-O6 2°; O4-C5-C7-C8 -170°; C5-C7-C8-C9 158° | 0.24 |
| 4 | C1-C2-C3-O4 178°; C2-C3-O4-C5 84°; C3-O4-C5-O6 0°; O4-C5-C7-C8 175°; C5-C7-C8-C9 -157° | 0.29 |
| 5 | C1-C2-C3-O4 -179°; C2-C3-O4-C5 177°; C3-O4-C5-O6 1°; O4-C5-C7-C8 -172°; C5-C7-C8-C9 88° | 0.53 |

### CO[C@@H]1CC[C@@H]2CCO[C@]21CCc1ccnnc1

| conformer | shape | energy above the lowest (kJ/mol) |
| --- | --- | --- |
| 1 | C1-O2-C3-C4 -163°; O9-C10-C11-C12 48°; C10-C11-C12-C13 -176°; C11-C12-C13-C14 -83° | 0.00 |
| 2 | C1-O2-C3-C4 -72°; O9-C10-C11-C12 43°; C10-C11-C12-C13 172°; C11-C12-C13-C14 97° | 3.51 |
| 3 | C1-O2-C3-C4 -71°; O9-C10-C11-C12 42°; C10-C11-C12-C13 -83°; C11-C12-C13-C14 -66° | 4.20 |
| 4 | C1-O2-C3-C4 -75°; O9-C10-C11-C12 29°; C10-C11-C12-C13 65°; C11-C12-C13-C14 -99° | 5.74 |
| 5 | C1-O2-C3-C4 -80°; O9-C10-C11-C12 30°; C10-C11-C12-C13 69°; C11-C12-C13-C14 85° | 8.42 |

### CO[C@@H]1CC[C@H]2CCO[C@@]21CCc1ccnnc1

| conformer | shape | energy above the lowest (kJ/mol) |
| --- | --- | --- |
| 1 | C1-O2-C3-C4 -164°; O9-C10-C11-C12 -36°; C10-C11-C12-C13 -62°; C11-C12-C13-C14 104° | 0.00 |
| 2 | C1-O2-C3-C4 -165°; O9-C10-C11-C12 -46°; C10-C11-C12-C13 83°; C11-C12-C13-C14 -114° | 2.41 |
| 3 | C1-O2-C3-C4 -165°; O9-C10-C11-C12 -54°; C10-C11-C12-C13 177°; C11-C12-C13-C14 -92° | 3.09 |
| 4 | C1-O2-C3-C4 -165°; O9-C10-C11-C12 -43°; C10-C11-C12-C13 83°; C11-C12-C13-C14 64° | 3.12 |

### CCOC(=O)c1nnno1

| conformer | shape | energy above the lowest (kJ/mol) |
| --- | --- | --- |
| 1 | C1-C2-O3-C4 -180°; C2-O3-C4-O5 0°; O3-C4-C6-N7 0° | 0.00 |
| 2 | C1-C2-O3-C4 83°; C2-O3-C4-O5 1°; O3-C4-C6-N7 3° | 0.62 |
| 3 | C1-C2-O3-C4 165°; C2-O3-C4-O5 -173°; O3-C4-C6-N7 43° | 28.99 |

### CS(=O)(=O)c1cc([C@@H](O)S(N)(=O)=O)ncn1

| conformer | shape | energy above the lowest (kJ/mol) |
| --- | --- | --- |
| 1 | C1-S2-C5-C6 134°; C6-C7-C8-O9 167°; C7-C8-O9-H22 20°; C7-C8-S10-N11 -173°; C8-S10-N11-H23 -72°; hydrogen bond O9-H···N14 2.01 Å | 0.00 |
| 2 | C1-S2-C5-C6 131°; C6-C7-C8-O9 166°; C7-C8-O9-H22 22°; C7-C8-S10-N11 180°; C8-S10-N11-H23 101°; hydrogen bond O9-H···N14 2.03 Å | 2.64 |
| 3 | C1-S2-C5-C6 135°; C6-C7-C8-O9 166°; C7-C8-O9-H22 23°; C7-C8-S10-N11 179°; C8-S10-N11-H23 -127°; hydrogen bond O9-H···N14 2.03 Å | 2.68 |
| 4 | C1-S2-C5-C6 -140°; C6-C7-C8-O9 169°; C7-C8-O9-H22 16°; C7-C8-S10-N11 -61°; C8-S10-N11-H23 -109°; hydrogen bond O9-H···N14 1.98 Å | 6.57 |
| 5 | C1-S2-C5-C6 -143°; C6-C7-C8-O9 159°; C7-C8-O9-H22 28°; C7-C8-S10-N11 62°; C8-S10-N11-H23 -114°; hydrogen bond O9-H···N14 2.07 Å | 11.21 |

### COC(=O)c1cc(/C=N/O)ccc1CO

| conformer | shape | energy above the lowest (kJ/mol) |
| --- | --- | --- |
| 1 | C1-O2-C3-O4 1°; O2-C3-C5-C6 20°; C6-C7-C8-N9 -178°; C8-N9-O10-H21 -180°; C12-C13-C14-O15 105°; hydrogen bond O15-H···O4 1.98 Å | 0.00 |
| 2 | C1-O2-C3-O4 2°; O2-C3-C5-C6 23°; C6-C7-C8-N9 1°; C8-N9-O10-H21 -180°; C12-C13-C14-O15 105°; hydrogen bond O15-H···O4 1.96 Å | 0.50 |
| 3 | C1-O2-C3-O4 0°; O2-C3-C5-C6 -4°; C6-C7-C8-N9 -2°; C8-N9-O10-H21 179°; C12-C13-C14-O15 2° | 9.72 |